Computed vibrations of CSc1c(CO)c(Br)c([Si](C)(C)C)c2nnnc(C)c12, C13H18BrN3OSSi (gas phase, harmonic):

Vibrational wavenumbers, cm⁻¹: 18, 34, 49, 56, 68, 101, 114, 126, 132, 144, 145, 156, 170, 197, 208, 216, 223, 227, 237, 245, 255, 265, 272, 294, 326, 332, 354, 370, 379, 411, 473, 494, 538, 581, 590, 625, 632, 641, 656, 692, 693, 713, 720, 737, 782, 788, 815, 836, 853, 865, 876, 889, 922, 977, 984, 989, 997, 1010, 1034, 1058, 1066, 1144, 1193, 1243, 1252, 1285, 1286, 1296, 1341, 1362, 1365, 1371, 1384, 1408, 1424, 1445, 1454, 1462, 1465, 1465, 1466, 1474, 1476, 1484, 1492, 1498, 1515, 1534, 1561, 1571, 3024, 3028, 3028, 3052, 3057, 3060, 3100, 3100, 3107, 3138, 3140, 3146, 3148, 3148, 3148, 3156, 3166, 3801
Zero-point energy: 182.9 kcal/mol
Entropy at 298.15 K (vibrations below 60 cm^-1 counted as 60): 665.8 J/(mol K)
Rotational constants (GHz): 0.284, 0.228, 0.138